Geometry and vibrations, calculated (gas phase, Å, at the energy minimum):

CN(CP(C)C)C(=O)C[Si](C)(C)C, C9H22NOPSi

Harmonic vibrations (cm^-1): 30, 36, 41, 75, 84, 106, 116, 140, 155, 158, 164, 178, 181, 196, 202, 207, 217, 222, 230, 267, 278, 301, 378, 433, 494, 557, 610, 667, 678, 679, 684, 701, 712, 720, 731, 735, 772, 804, 811, 834, 837, 871, 878, 885, 899, 948, 967, 1016, 1090, 1150, 1154, 1165, 1239, 1289, 1292, 1297, 1299, 1318, 1319, 1335, 1429, 1444, 1453, 1455, 1459, 1461, 1463, 1466, 1470, 1473, 1476, 1477, 1478, 1486, 1513, 1533, 1689, 3018, 3022, 3025, 3025, 3026, 3029, 3032, 3064, 3091, 3104, 3105, 3109, 3111, 3113, 3113, 3114, 3119, 3121, 3122, 3126, 3128, 3179
Zero-point energy: 783.3 kJ/mol
Entropy at 298.15 K (vibrations below 60 cm^-1 counted as 60): 597.5 J/(mol K)
Rotational constants (GHz): 1.081, 0.332, 0.319

35
CN(CP(C)C)C(=O)C[Si](C)(C)C C9H22NOPSi
C 0.155 2.311 0.608
N -0.274 1.443 -0.468
C -1.650 1.611 -0.901
P -2.832 0.725 0.223
C -2.610 -0.984 -0.402
C -4.383 1.175 -0.651
C 0.527 0.579 -1.159
O 0.083 -0.094 -2.083
C 1.954 0.415 -0.716
Si 2.142 -1.040 0.483
C 3.945 -1.157 0.957
C 1.105 -0.759 2.013
C 1.583 -2.591 -0.381
H -0.643 2.368 1.349
H 1.035 1.920 1.103
H 0.366 3.321 0.245
H -1.897 2.677 -0.887
H -1.739 1.239 -1.920
H -1.621 -1.348 -0.128
H -2.706 -1.038 -1.487
H -3.352 -1.631 0.066
H -5.208 0.598 -0.235
H -4.319 0.975 -1.721
H -4.603 2.231 -0.497
H 2.520 0.154 -1.611
H 2.390 1.318 -0.293
H 4.574 -1.307 0.078
H 4.115 -1.995 1.635
H 4.281 -0.249 1.459
H 0.061 -0.559 1.764
H 1.472 0.079 2.608
H 1.131 -1.646 2.648
H 1.603 -3.445 0.298
H 0.570 -2.476 -0.766
H 2.227 -2.819 -1.232

CN(CP(C)C)C(=O)Cc1cccs1, C10H16NOPS

Harmonic vibrations (cm^-1): 25, 37, 45, 66, 74, 109, 124, 145, 180, 200, 203, 215, 236, 277, 285, 301, 366, 418, 483, 496, 546, 578, 599, 672, 680, 710, 717, 736, 737, 770, 804, 813, 838, 848, 871, 899, 912, 948, 956, 968, 1023, 1060, 1097, 1122, 1150, 1156, 1195, 1242, 1278, 1297, 1310, 1318, 1332, 1337, 1397, 1446, 1449, 1461, 1467, 1476, 1480, 1481, 1484, 1489, 1520, 1532, 1577, 1711, 3021, 3025, 3026, 3031, 3068, 3106, 3113, 3113, 3121, 3122, 3125, 3125, 3156, 3200, 3224, 3254
Zero-point energy: 643.6 kJ/mol
Entropy at 298.15 K (vibrations below 60 cm^-1 counted as 60): 542.1 J/(mol K)
Rotational constants (GHz): 0.956, 0.319, 0.296

30
CN(CP(C)C)C(=O)Cc1cccs1 C10H16NOPS
C 1.175 -1.688 -0.421
N -0.005 -0.962 -0.853
C 0.079 -0.275 -2.131
P 1.041 1.308 -2.004
C -0.208 2.328 -1.133
C 0.769 1.878 -3.729
C -1.186 -0.950 -0.183
O -2.159 -0.320 -0.574
C -1.266 -1.729 1.122
C -0.739 -0.930 2.277
C 0.187 -1.311 3.208
C 0.453 -0.303 4.176
C -0.279 0.827 3.957
S -1.291 0.673 2.582
H 2.052 -1.159 -0.790
H 1.241 -1.714 0.662
H 1.188 -2.706 -0.816
H -0.935 -0.076 -2.474
H 0.578 -0.929 -2.851
H -1.183 2.284 -1.619
H -0.315 1.971 -0.109
H 0.140 3.360 -1.096
H 1.336 1.254 -4.420
H 1.131 2.900 -3.830
H -0.286 1.849 -4.004
H -0.721 -2.671 1.074
H -2.322 -1.951 1.259
H 0.655 -2.285 3.201
H 1.150 -0.414 4.992
H -0.279 1.740 4.526

CN(CS(C)(=O)=O)C(=O)C[C@H]1CO1, C7H13NO4S

Harmonic vibrations (cm^-1): 36, 45, 53, 70, 97, 122, 144, 182, 193, 218, 259, 292, 311, 349, 384, 434, 453, 476, 490, 550, 590, 693, 720, 782, 787, 836, 866, 918, 937, 968, 974, 992, 1048, 1071, 1102, 1144, 1154, 1167, 1169, 1180, 1212, 1262, 1298, 1324, 1329, 1354, 1358, 1377, 1425, 1432, 1448, 1455, 1458, 1481, 1494, 1513, 1530, 1541, 1712, 3059, 3068, 3073, 3078, 3124, 3124, 3139, 3140, 3156, 3166, 3174, 3188, 3224
Zero-point energy: 550.1 kJ/mol
Entropy at 298.15 K (vibrations below 60 cm^-1 counted as 60): 503.3 J/(mol K)
Rotational constants (GHz): 1.683, 0.384, 0.364

26
CN(CS(C)(=O)=O)C(=O)C[C@H]1CO1 C7H13NO4S
C -1.149 0.914 1.203
N -0.536 0.294 0.033
C -1.325 0.133 -1.154
S -2.377 -1.323 -1.109
C -1.253 -2.677 -1.232
O -3.181 -1.284 -2.295
O -2.996 -1.369 0.186
C 0.750 -0.154 0.001
O 1.228 -0.679 -0.996
C 1.585 0.026 1.251
C 2.357 1.323 1.247
C 2.744 2.009 0.019
O 1.654 2.492 0.822
H -2.059 1.412 0.884
H -1.425 0.172 1.950
H -0.480 1.659 1.623
H -2.026 0.957 -1.277
H -0.683 0.048 -2.027
H -0.564 -2.651 -0.394
H -1.873 -3.570 -1.195
H -0.718 -2.610 -2.174
H 2.298 -0.798 1.263
H 0.982 -0.034 2.156
H 2.972 1.481 2.126
H 3.620 2.643 0.023
H 2.456 1.585 -0.934

CN(CS(C)(=O)=O)C(=O)CCC#N, C7H12N2O3S

Harmonic vibrations (cm^-1): 35, 46, 52, 80, 105, 124, 167, 196, 213, 216, 242, 264, 298, 332, 352, 366, 424, 459, 492, 528, 576, 597, 628, 696, 761, 790, 848, 914, 952, 965, 983, 1013, 1028, 1067, 1140, 1150, 1170, 1211, 1223, 1262, 1322, 1327, 1360, 1366, 1374, 1377, 1434, 1448, 1455, 1460, 1469, 1471, 1488, 1506, 1532, 1724, 2299, 3057, 3058, 3065, 3079, 3085, 3115, 3136, 3141, 3154, 3162, 3169, 3186
Zero-point energy: 519.1 kJ/mol
Entropy at 298.15 K (vibrations below 60 cm^-1 counted as 60): 504.5 J/(mol K)
Rotational constants (GHz): 1.180, 0.473, 0.409

25
CN(CS(C)(=O)=O)C(=O)CCC#N C7H12N2O3S
C 0.626 0.586 -2.054
N -0.014 0.879 -0.777
C -1.420 1.174 -0.763
S -2.447 -0.298 -0.879
C -2.183 -1.158 0.636
O -3.803 0.163 -0.922
O -1.920 -1.096 -1.952
C 0.610 0.751 0.428
O 0.035 0.967 1.483
C 2.066 0.316 0.412
C 2.461 -0.230 1.782
C 1.706 -1.448 2.079
N 1.091 -2.412 2.252
H 0.080 1.108 -2.835
H 0.605 -0.477 -2.284
H 1.649 0.953 -2.054
H -1.688 1.698 0.150
H -1.708 1.759 -1.636
H -2.840 -2.024 0.584
H -1.147 -1.476 0.714
H -2.455 -0.512 1.465
H 2.235 -0.440 -0.354
H 2.690 1.176 0.165
H 3.523 -0.463 1.803
H 2.246 0.503 2.555

CN(CS(C)(=O)=O)C(=O)CCCO, C7H15NO4S

Harmonic vibrations (cm^-1): 49, 61, 65, 83, 123, 134, 155, 186, 212, 233, 236, 260, 294, 319, 331, 356, 425, 459, 470, 509, 513, 571, 586, 618, 698, 763, 792, 856, 912, 924, 952, 970, 984, 1024, 1046, 1105, 1123, 1142, 1150, 1170, 1197, 1219, 1252, 1302, 1323, 1326, 1360, 1363, 1376, 1388, 1400, 1434, 1448, 1455, 1458, 1462, 1474, 1484, 1488, 1504, 1528, 1530, 1701, 3021, 3038, 3054, 3059, 3059, 3073, 3077, 3085, 3105, 3137, 3156, 3162, 3165, 3178, 3753
Zero-point energy: 612.8 kJ/mol
Entropy at 298.15 K (vibrations below 60 cm^-1 counted as 60): 507.9 J/(mol K)
Rotational constants (GHz): 1.253, 0.440, 0.388

28
CN(CS(C)(=O)=O)C(=O)CCCO C7H15NO4S
C 0.720 -1.903 -1.286
N 0.267 -1.391 0.002
C -0.832 -2.047 0.653
S -2.426 -1.630 -0.067
C -2.648 0.079 0.299
O -2.302 -1.774 -1.491
O -3.405 -2.392 0.651
C 0.749 -0.246 0.563
O 0.312 0.171 1.632
C 1.853 0.466 -0.195
C 2.141 1.855 0.359
C 1.123 2.891 -0.092
O -0.216 2.500 0.166
H 0.258 -1.373 -2.116
H 0.430 -2.948 -1.357
H 1.802 -1.840 -1.357
H -0.861 -1.776 1.705
H -0.771 -3.129 0.539
H -2.640 0.211 1.377
H -1.869 0.669 -0.178
H -3.622 0.332 -0.114
H 2.747 -0.160 -0.139
H 1.582 0.528 -1.250
H 2.166 1.809 1.448
H 3.126 2.181 0.024
H 1.342 3.849 0.387
H 1.192 3.036 -1.171
H -0.217 2.032 1.009